Proton affinities, calculated (gas phase, 298.15 K, ±0.5 kcal/mol)

CN(C)c1nccc(C2CC2)n1

| ion formed | atom | proton affinity (kcal/mol) |
| --- | --- | --- |
| CN(C)c1nc(C2CC2)cc[nH+]1 | N | 232.9 |
| CN(C)c1nccc(C2CC2)[nH+]1 | N | 231.6 |
| C[NH+](C)c1nccc(C2CC2)n1 | N | 223.8 |

CN(C)c1nccc(CO)n1

| ion formed | atom | proton affinity (kcal/mol) |
| --- | --- | --- |
| CN(C)c1nccc(CO)[nH+]1 | N | 230.5 |
| CN(C)c1nc(CO)cc[nH+]1 | N | 228.1 |
| C[NH+](C)c1nccc(CO)n1 | N | 219.8 |

CN(C)c1nccc(Cl)n1

| ion formed | atom | proton affinity (kcal/mol) |
| --- | --- | --- |
| CN(C)c1nc(Cl)cc[nH+]1 | N | 223.2 |
| CN(C)c1nccc(Cl)[nH+]1 | N | 220.0 |
| C[NH+](C)c1nccc(Cl)n1 | N | 214.9 |